Conformers (computed, isolated molecules, atoms numbered as in the SMILES, hydrogens last, ±0.1 kcal/mol)

O=[N+]([O-])/C(=C/[C@H]1CSC[C@@H]2CCC[C@H]21)c1cccc2nncnc12

conformer	shape	relative energy (kcal/mol)
1	O1-N2-C4-C5 -11°; C4-C5-C6-C7 133°; N2-C4-C15-C16 113°; C5 on C6 axial; C11 on C10 equatorial; C13 on C14 equatorial	0.00
2	O1-N2-C4-C5 -177°; C4-C5-C6-C7 119°; N2-C4-C15-C16 -106°; C5 on C6 axial; C11 on C10 equatorial; C13 on C14 equatorial	0.71
3	O1-N2-C4-C5 172°; C4-C5-C6-C7 128°; N2-C4-C15-C16 -73°; C5 on C6 axial; C11 on C10 equatorial; C13 on C14 equatorial	0.75
4	O1-N2-C4-C5 -1°; C4-C5-C6-C7 121°; N2-C4-C15-C16 -103°; C5 on C6 axial; C11 on C10 equatorial; C13 on C14 equatorial	0.76

O=[N+]([O-])/C(=C/[C@H]1CSC[C@@H]2CCC[C@@H]21)c1cccc2nncnc12

conformer	shape	relative energy (kcal/mol)
1	O1-N2-C4-C5 -2°; C4-C5-C6-C7 149°; N2-C4-C15-C16 105°; C5 on C6 axial; C11 on C10 equatorial; C13 on C14 axial	0.00
2	O1-N2-C4-C5 174°; C4-C5-C6-C7 133°; N2-C4-C15-C16 106°; C5 on C6 axial; C11 on C10 equatorial; C13 on C14 axial	0.19
3	O1-N2-C4-C5 -170°; C4-C5-C6-C7 129°; N2-C4-C15-C16 -112°; C5 on C6 axial; C11 on C10 equatorial; C13 on C14 axial	0.31
4	O1-N2-C4-C5 173°; C4-C5-C6-C7 144°; N2-C4-C15-C16 -79°; C5 on C6 axial; C11 on C10 equatorial; C13 on C14 axial	0.77
5	O1-N2-C4-C5 176°; C4-C5-C6-C7 121°; N2-C4-C15-C16 -63°	1.35

O=[N+]([O-])/C(=C\[C@H]1CSC[C@H]2CCC[C@@H]21)c1cccc2nncnc12

conformer	shape	relative energy (kcal/mol)
1	O1-N2-C4-C5 -39°; C4-C5-C6-C7 100°; N2-C4-C15-C16 128°; C5 on C6 equatorial; C11 on C10 equatorial; C13 on C14 equatorial	0.00
2	O1-N2-C4-C5 -141°; C4-C5-C6-C7 125°; N2-C4-C15-C16 -127°; C5 on C6 equatorial; C11 on C10 equatorial; C13 on C14 equatorial	0.32
3	O1-N2-C4-C5 116°; C4-C5-C6-C7 108°; N2-C4-C15-C16 -27°; C5 on C6 equatorial; C11 on C10 equatorial; C13 on C14 equatorial	0.75
4	O1-N2-C4-C5 48°; C4-C5-C6-C7 -87°; N2-C4-C15-C16 -131°; C5 on C6 equatorial; C11 on C10 equatorial; C13 on C14 equatorial	2.68